Reaction enthalpies from bond strengths (calculated, isolated molecules, 298.15 K, bond dissociation enthalpies in kJ/mol, ±2 kJ/mol)

O=C(O)CN=CCc1ccccc1 + hydrogen fluoride (F) -> O=C(O)F + CN=CCc1ccccc1
Broken: C-C in O=C(O)CN=CCc1ccccc1 335.1, F-H in hydrogen fluoride (F) 570.3
Formed: C-F in O=C(O)F 508.9, C-H in CN=CCc1ccccc1 372.9
ΔH = 905.4 - 881.8 = 23.6 kJ/mol

CC(C)C1CC([N+](=O)[O-])C(=O)O1 + hydrogen chloride (Cl) -> O=C1OC(Cl)CC1[N+](=O)[O-] + propane (CCC)
Broken: C-C in CC(C)C1CC([N+](=O)[O-])C(=O)O1 376.3, Cl-H in hydrogen chloride (Cl) 431.1
Formed: C-Cl in O=C1OC(Cl)CC1[N+](=O)[O-] 347.0, C-H in propane (CCC) 411.8
ΔH = 807.4 - 758.8 = 48.6 kJ/mol

NC1CCN(O)C1 + methane (C) -> CON1CCC(N)C1 + hydrogen ([H][H])
Broken: O-H in NC1CCN(O)C1 306.5, C-H in methane (C) 438.0
Formed: O-C in CON1CCC(N)C1 218.0, H-H in hydrogen ([H][H]) 435.4
ΔH = 744.5 - 653.4 = 91.1 kJ/mol

CC(CSc1cnc(C#N)nn1)Oc1snc([N+](=O)[O-])c1C#N + chlorine (ClCl) -> CC(Cl)(CSc1cnc(C#N)nn1)Oc1snc([N+](=O)[O-])c1C#N + hydrogen chloride (Cl)
Broken: C-H in CC(CSc1cnc(C#N)nn1)Oc1snc([N+](=O)[O-])c1C#N 401.4, Cl-Cl in chlorine (ClCl) 242.0
Formed: C-Cl in CC(Cl)(CSc1cnc(C#N)nn1)Oc1snc([N+](=O)[O-])c1C#N 320.1, H-Cl in hydrogen chloride (Cl) 431.1
ΔH = 643.4 - 751.2 = -107.8 kJ/mol